## Length of the C-Si bond by substituent, calculated (isolated molecules)

| substituent | molecule | length of the C-Si bond (Å) |
| --- | --- | --- |
| trimethylsilyl | C=CC[SiH2]C[Si](C)(C)C | 1.859 |
| H | C=CC[SiH2]C | 1.862 |
| silyl | C=CC[SiH2]C[SiH3] | 1.865 |
| methyl | C=CC[SiH2]CC | 1.868 |
| vinyl | C=CC[SiH2]CC=C | 1.878 |
| formyl | C=CC[SiH2]CC=O | 1.889 |